## Reaction enthalpies from bond strengths (computed, isolated molecules, 298.15 K, bond dissociation enthalpies in kcal/mol, from a machine-learned potential, ±0.5 kcal/mol)

CCc1ccc(C)cn1 + chloromethane, CCl → methane, C + CCc1ccc(CCl)cn1; broken H-C in CCc1ccc(C)cn1 89.6, C-Cl in chloromethane, CCl 83.6; formed H-C in methane, C 104.7, C-Cl in CCc1ccc(CCl)cn1 71.4; ΔH 173.2 - 176.1 = -2.9 kcal/mol